Isomers, calculated (isolated molecules, 298.15 K)

**C14H19F3N4O3 (±1 kcal/mol)**

isomer: ΔH relative to the lowest isomer listed (kcal/mol)
COC[C@](C)([C@H]1C[C@H](C#N)C[C@H]1Oc1nnco1)[C@@H](N)C(F)(F)F: 0.0
C#C[C@]1(/C=N/O)COCC[C@@]1(C[C@H]1C[C@H]1C(N)=O)N(N)C(F)(F)F: 74.3

**C6H14FN3O2S (±0.2 kcal/mol)**

NN[C@]1(S(N)(=O)=O)CCC[C@@H](F)C1: 0.0
NN[C@]1(S(N)(=O)=O)CCC[C@H](F)C1: 1.1